## Geometry (calculated, isolated molecules, Å, at the energy minimum)

### NC(=O)[C@@H]1C(=O)N[C@@H]1C1CC1, C7H10N2O2

21
NC(=O)[C@@H]1C(=O)N[C@@H]1C1CC1
N 0.6393 1.6609 0.1134
C 0.8623 -0.7104 0.9104
H -2.8082 -1.1294 -1.8105
C 0.1975 0.6264 1.0635
H 2.8983 -1.5811 1.0841
H 0.2400 0.9655 2.0974
H -2.1361 0.4792 -1.9265
H 1.1810 -2.2380 -0.6568
N -2.2986 -0.3665 -1.4044
H -1.9179 1.3001 1.0504
C 1.3116 -1.1904 -0.4363
H 1.5462 2.0417 -0.1001
H 1.1909 -0.5265 -1.2801
O -0.8630 2.2613 -1.6051
C -1.8905 -0.4729 -0.1204
H 0.4522 -1.4636 1.5675
O -2.0666 -1.4548 0.5748
H 2.8737 0.1181 0.4429
C -0.5283 1.7127 -0.5829
C -1.2117 0.7685 0.4139
C 2.3282 -0.8007 0.6050

Rotational constants (GHz): 1.467, 1.111, 0.797

### NC(=O)[C@@H]1C(=O)N[C@H]1C1CC1, C7H10N2O2

21
NC(=O)[C@@H]1C(=O)N[C@H]1C1CC1
H -0.1052 0.1678 2.6921
H 1.2021 0.4258 0.3106
H 1.8555 -1.1777 -1.4467
C 0.2608 -0.1057 0.4582
C -0.9138 0.6139 -0.2448
N -1.4750 2.7910 -1.0777
C 1.7563 -2.2052 0.5242
C -0.5731 1.7838 -1.1412
H 1.7499 -3.2180 0.8950
H 2.5271 -1.5715 0.9384
H -2.1436 2.8125 -0.3238
H -1.5866 -0.0631 -0.7702
O 0.4037 1.7808 -1.8654
O -2.2920 1.6554 1.6080
C -1.4039 0.9663 1.1674
H 1.0854 -2.8281 -1.5015
C 1.3609 -1.9718 -0.9067
H -1.2886 3.6255 -1.6036
H -0.4548 -2.1626 0.3534
C 0.4345 -1.5642 0.2018
N -0.3996 0.2450 1.7327

Rotational constants (GHz): 1.745, 0.832, 0.602

### NC(=O)c1ccc(F)cn1, C6H5FN2O

15
NC(=O)c1ccc(F)cn1
H 0.2328 -2.4117 1.2642
O -1.2192 -2.0717 -1.5108
C -0.4790 0.6066 -1.0846
H -0.2839 2.7337 -1.4530
C -0.1728 -0.4042 -0.1805
H 1.4173 1.2145 2.1645
C -0.0791 1.9023 -0.7955
H -0.5307 -3.6717 0.3164
N -0.2567 -2.7163 0.4430
F 1.0199 3.3264 0.7213
C 0.8787 1.0442 1.2426
N 0.4913 -0.1977 0.9609
C -0.6066 -1.8099 -0.4911
H -1.0184 0.3556 -1.9847
C 0.6063 2.0998 0.3873

Rotational constants (GHz): 3.880, 0.812, 0.671